# Conformers, calculated (gas phase, atoms numbered as in the SMILES, hydrogens last, from a machine-learned potential, ±0.1 kcal/mol)

## CC(=O)NNc1nncnc1B(O)O/C=C\c1cocn1

conformer,shape,relative energy (kcal/mol)
1,C1-C2-N4-N5 163°; C2-N4-N5-C6 -61°; N4-N5-C6-N7 -20°; N10-C11-B12-O13 -2°; C11-B12-O13-H28 0°; hydrogen bond N5-H···N21 2.06 Å; hydrogen bond O13-H···N10 2.25 Å,0.00
2,C1-C2-N4-N5 177°; C2-N4-N5-C6 -148°; N4-N5-C6-N7 -14°; N10-C11-B12-O13 -2°; C11-B12-O13-H28 -4°,4.27
3,C1-C2-N4-N5 178°; C2-N4-N5-C6 -152°; N4-N5-C6-N7 -13°; N10-C11-B12-O13 -2°; C11-B12-O13-H28 -4°; hydrogen bond O13-H···N10 2.30 Å,4.28
4,C1-C2-N4-N5 -174°; C2-N4-N5-C6 125°; N4-N5-C6-N7 8°; N10-C11-B12-O13 158°; C11-B12-O13-H28 0°; hydrogen bond N5-H···O3 2.01 Å,8.51
5,C1-C2-N4-N5 177°; C2-N4-N5-C6 -152°; N4-N5-C6-N7 -11°; N10-C11-B12-O13 161°; C11-B12-O13-H28 178°; hydrogen bond N5-H···O13 2.06 Å,9.39

## CC(=O)NS(=O)(=O)c1nnc2nn(/C(S)=N/OC(C)(C)C)nc2n1

conformer,shape,relative energy (kcal/mol)
1,C1-C2-N4-S5 -12°; C2-N4-S5-O6 175°; N4-S5-C8-N9 -174°; N12-N13-C14-S15 3°; N13-C14-S15-H29 179°,0.00
2,C1-C2-N4-S5 11°; C2-N4-S5-O6 -174°; N4-S5-C8-N9 172°; N12-N13-C14-S15 173°; N13-C14-S15-H29 -179°,0.16
3,C1-C2-N4-S5 -172°; C2-N4-S5-O6 162°; N4-S5-C8-N9 36°; N12-N13-C14-S15 173°; N13-C14-S15-H29 -178°,0.51
4,C1-C2-N4-S5 173°; C2-N4-S5-O6 -162°; N4-S5-C8-N9 -37°; N12-N13-C14-S15 4°; N13-C14-S15-H29 -1°,0.94
5,C1-C2-N4-S5 176°; C2-N4-S5-O6 -168°; N4-S5-C8-N9 155°; N12-N13-C14-S15 -177°; N13-C14-S15-H29 179°,1.25

## CC(=O)NS(=O)(=O)c1nnnn1C(N)=O

conformer,shape,relative energy (kcal/mol)
1,C1-C2-N4-S5 -15°; C2-N4-S5-O6 37°; N4-S5-C8-N9 120°; N11-N12-C13-N14 14°; N12-C13-N14-H20 -5°; hydrogen bond N4-H···O15 2.17 Å,0.00
2,C1-C2-N4-S5 -9°; C2-N4-S5-O6 39°; N4-S5-C8-N9 4°; N11-N12-C13-N14 -1°; N12-C13-N14-H20 180°,1.22
3,C1-C2-N4-S5 -169°; C2-N4-S5-O6 -52°; N4-S5-C8-N9 11°; N11-N12-C13-N14 -14°; N12-C13-N14-H20 6°,2.77

## CC(=O)NS(=O)(=O)c1nnsn1

conformer,shape,relative energy (kcal/mol)
1,C1-C2-N4-S5 -5°; C2-N4-S5-O6 164°; N4-S5-C8-N9 58°,0.00
2,C1-C2-N4-S5 6°; C2-N4-S5-O6 -37°; N4-S5-C8-N9 62°,0.42
3,C1-C2-N4-S5 -10°; C2-N4-S5-O6 39°; N4-S5-C8-N9 -173°,0.57
4,C1-C2-N4-S5 -177°; C2-N4-S5-O6 165°; N4-S5-C8-N9 38°,0.58